Geometry, calculated (gas phase, Å, at the energy minimum)

O=C(C[SiH3])SCB(O)O, C3H9BO3SSi:

Rotational constants (GHz): 1.906, 0.637, 0.581

18
O=C(C[SiH3])SCB(O)O C3H9BO3SSi
H -1.095 2.918 -0.843
C 0.566 -1.962 1.042
B 1.129 -0.863 2.037
H -0.738 -0.175 -2.751
H -2.248 0.433 -2.035
H 2.635 -0.325 3.117
C -1.165 0.382 -1.917
H 1.212 -2.837 1.009
O 0.415 0.231 2.397
S 0.510 -1.375 -0.671
O -1.510 -0.070 0.401
H -0.437 0.253 1.940
H -0.831 2.753 -3.237
H -0.443 -2.283 1.300
O 2.381 -1.047 2.537
H 0.977 2.108 -1.778
Si -0.487 2.145 -1.938
C -0.870 -0.287 -0.611

C=C(C)/C=C/[C@@H](C=O)[C@@H]1CO1, C9H12O2:

Rotational constants (GHz): 1.740, 0.587, 0.509

23
C=C(C)/C=C/[C@@H](C=O)[C@@H]1CO1 C9H12O2
H 0.942 -0.548 -0.429
H -0.214 0.336 -3.826
H 1.224 1.887 1.062
C 0.040 -0.342 0.135
H 0.879 0.671 -2.478
C 0.114 -0.619 1.607
H -3.163 1.061 -1.759
H 0.289 -0.962 -2.737
C -1.059 0.116 -0.479
C 1.719 1.393 1.889
C 1.268 0.066 2.295
C 0.010 0.091 -2.791
H -0.823 -0.288 2.071
H -2.437 1.068 -3.460
O 2.461 0.222 1.529
H -0.633 -2.689 1.321
H 1.445 -0.253 3.315
C -2.320 0.861 -2.406
H -1.944 0.327 0.113
O 0.997 -2.685 2.500
C -1.171 0.375 -1.913
H 2.206 2.034 2.612
C 0.168 -2.123 1.830

O=C(O)[C@@H](NB(O)O)[C@H]1CO1, C4H8BNO5:

Rotational constants (GHz): 1.440, 0.861, 0.573

19
O=C(O)[C@@H](NB(O)O)[C@H]1CO1 C4H8BNO5
C 1.227 -1.587 1.325
H -1.318 1.633 -0.508
B 0.492 1.541 -1.590
H 1.883 0.207 -1.189
H -2.846 -1.778 1.432
H -0.295 -0.989 -0.723
C -1.856 -0.441 0.588
O 1.657 0.873 -1.847
C 0.561 -0.314 1.080
C -0.485 -0.182 -0.006
H 1.653 -1.789 2.298
O -2.747 0.361 0.643
O 0.212 2.689 -2.283
O -1.956 -1.694 1.068
H 0.947 2.933 -2.846
N -0.472 1.104 -0.640
H 0.943 -2.448 0.735
H 0.508 0.426 1.870
O 1.890 -0.544 0.594

C=CC(C)(C)CC(F)(F)F, C7H11F3:

Rotational constants (GHz): 1.949, 0.942, 0.850

21
C=CC(C)(C)CC(F)(F)F C7H11F3
H 1.665 -2.150 0.128
H 0.103 0.158 -2.243
H -1.839 -1.698 -0.673
H -2.432 -0.470 0.447
C -0.425 1.295 0.177
H -0.388 -0.793 1.952
H 0.363 -1.508 -1.725
F 1.564 1.482 1.461
F 1.677 2.078 -0.605
C 1.101 -1.910 1.018
H 1.521 -0.252 -1.280
C -0.356 -0.205 -0.166
F 0.603 3.294 0.808
C 0.864 2.023 0.459
H -0.900 1.833 -0.644
H -1.047 1.436 1.062
H -2.228 -0.076 -1.265
C -1.806 -0.638 -0.430
H 1.357 -2.444 1.922
C 0.138 -0.992 1.022
C 0.465 -0.465 -1.424

C[C@@H](C#N)[C@@H]1O[C@@H](CO)CCC[C@@H]1B(O)O, C10H18BNO4:

Rotational constants (GHz): 0.658, 0.488, 0.354

34
C[C@@H](C#N)[C@@H]1O[C@@H](CO)CCC[C@@H]1B(O)O C10H18BNO4
N 3.342 -1.657 1.656
H 3.163 0.692 0.776
C 0.763 -1.211 1.471
C 0.206 1.693 -1.783
H 0.309 1.408 0.368
C 2.235 1.980 -0.333
H 0.330 -2.453 3.191
H -2.239 1.123 2.181
C -1.087 -0.892 -0.315
H 0.565 -0.261 1.966
H -1.076 -2.095 2.194
O 1.258 -0.137 -0.647
H -0.581 -0.907 -2.424
H 2.044 3.051 -0.265
H -1.566 1.372 -2.939
C -1.194 1.111 -1.946
B -2.016 -0.058 0.665
O -3.376 -0.074 0.513
O -1.531 0.694 1.692
H -1.505 -1.907 -0.271
C 0.923 1.246 -0.521
H -2.289 -0.718 -2.103
H -1.871 1.597 -1.236
C 2.204 -1.461 1.581
H 2.870 1.799 -1.207
C -1.296 -0.405 -1.769
H 0.141 2.784 -1.796
O 2.888 1.610 0.860
H 0.710 -2.024 -0.497
C -0.014 -2.329 2.166
H -3.677 -0.610 -0.221
H 0.123 -3.276 1.644
H 0.829 1.396 -2.630
C 0.415 -1.083 -0.023

C[C@@H](C#N)[C@@H]1O[C@@H](CO)CCC[C@H]1B(O)O, C10H18BNO4:

Rotational constants (GHz): 0.697, 0.443, 0.336

34
C[C@@H](C#N)[C@@H]1O[C@@H](CO)CCC[C@H]1B(O)O C10H18BNO4
H -2.639 -1.096 1.298
C 1.340 0.322 -1.735
H 0.111 -3.320 1.195
O -0.450 -1.168 -0.079
H -3.515 -0.325 -0.037
B -0.202 2.342 -1.615
H -2.127 1.716 0.220
C -0.841 0.140 -0.446
H -1.594 3.134 -2.703
H 1.859 1.047 -2.367
C 0.718 -1.325 0.724
H 3.175 -0.787 -1.658
C 0.311 1.060 -0.842
H -3.658 0.323 1.603
H 0.802 -0.347 -2.412
C -2.979 -0.146 0.894
N -0.490 1.232 2.850
H 0.836 1.401 0.060
H -0.396 -1.282 3.070
C 0.427 -2.424 1.727
H -1.468 -0.009 -1.327
H 1.370 3.456 -1.262
C 1.896 -1.659 -0.176
O -1.415 2.315 -2.234
H 1.346 -2.655 2.275
C 2.405 -0.455 -0.960
H 1.572 -2.448 -0.859
H 2.894 0.237 -0.267
H 2.715 -2.062 0.425
O -0.625 -2.096 2.613
H 0.929 -0.409 1.283
O 0.539 3.484 -1.735
C -1.779 0.759 0.614
C -1.064 1.044 1.862